A distorted molecule, calculated positions (bohr) and forces (hartree/bohr, ±0.00018). Atoms in the order of the SMILES, hydrogens last

CC(=O)C[C@@H](O)/C=C\[N+](=O)[O-]

Energy above the relaxed shape: 0.0605 hartree

C1: at (4.179, -3.977, -0.921); force (0.0649, 0.0251, 0.1164)
C2: at (3.464, -1.233, 0.018); force (-0.0067, -0.0580, -0.0412)
O3: at (4.828, 0.016, 1.314); force (0.0064, 0.0109, 0.0116)
C4: at (0.896, -0.449, -0.985); force (0.0167, 0.0093, 0.0546)
C5: at (0.194, 1.880, 0.490); force (-0.0662, 0.0415, -0.0458)
O6: at (1.724, 3.957, -0.175); force (0.0375, -0.0088, 0.0245)
C7: at (-2.410, 2.899, -0.551); force (-0.0700, -0.0838, 0.0545)
C8: at (-4.920, 1.921, 0.016); force (0.1568, 0.0165, 0.0016)
N9: at (-5.286, 0.021, 1.862); force (-0.0985, 0.0256, -0.0118)
O10: at (-3.651, -1.111, 2.779); force (0.0928, -0.0450, 0.0313)
O11: at (-7.522, -0.365, 2.496); force (-0.0025, 0.0111, -0.0119)
H12: at (4.069, -4.180, -2.795); force (-0.0056, -0.0066, -0.0726)
H13: at (6.303, -4.263, -0.154); force (-0.0473, 0.0039, -0.0243)
H14: at (3.086, -5.406, 0.083); force (-0.0052, 0.0036, -0.0031)
H15: at (0.991, -0.040, -2.919); force (0.0015, 0.0034, -0.0300)
H16: at (-0.403, -1.948, -0.566); force (-0.0072, -0.0089, -0.0031)
H17: at (-0.091, 1.596, 2.474); force (0.0100, -0.0046, 0.0117)
H18: at (3.352, 3.567, 0.664); force (-0.0166, 0.0090, -0.0135)
H19: at (-2.380, 4.302, -1.914); force (0.0051, 0.0277, -0.0227)
H20: at (-6.449, 2.768, -0.657); force (-0.0659, 0.0280, -0.0263)